Bond strengths of COC(=O)CC(=O)Nc1cccc(SC)c1 (calculated, isolated molecules, 298.15 K, from a machine-learned potential, ±3 kJ/mol):

{"bond": "C-H", "radicals_formed": "COC(=O)CC(=O)Nc1[c]ccc(SC)c1 + hydrogen atom, [H]", "bond_dissociation_enthalpy_kj_per_mol": 478}
{"bond": "C-H", "radicals_formed": "COC(=O)CC(=O)Nc1cc[c]c(SC)c1 + hydrogen atom, [H]", "bond_dissociation_enthalpy_kj_per_mol": 476}
{"bond": "C-N", "radicals_formed": "COC(=O)CC([NH])=O + CSc1c[c]ccc1", "bond_dissociation_enthalpy_kj_per_mol": 476}
{"bond": "C-H", "radicals_formed": "COC(=O)CC(=O)Nc1c[c]cc(SC)c1 + hydrogen atom, [H]", "bond_dissociation_enthalpy_kj_per_mol": 472}
{"bond": "C-H", "radicals_formed": "COC(=O)CC(=O)Nc1[c]c(SC)ccc1 + hydrogen atom, [H]", "bond_dissociation_enthalpy_kj_per_mol": 469}
{"bond": "C-O", "radicals_formed": "methoxy radical, C[O] + CSc1cccc(NC(=O)C[C]=O)c1", "bond_dissociation_enthalpy_kj_per_mol": 427}
{"bond": "C-H", "radicals_formed": "[CH2]OC(=O)CC(=O)Nc1cccc(SC)c1 + hydrogen atom, [H]", "bond_dissociation_enthalpy_kj_per_mol": 419}
{"bond": "N-H", "radicals_formed": "COC(=O)CC(=O)[N]c1cccc(SC)c1 + hydrogen atom, [H]", "bond_dissociation_enthalpy_kj_per_mol": 414}
{"bond": "C-H", "radicals_formed": "[CH2]Sc1cccc(NC(=O)CC(=O)OC)c1 + hydrogen atom, [H]", "bond_dissociation_enthalpy_kj_per_mol": 395}
{"bond": "C-H", "radicals_formed": "COC(=O)[CH]C(=O)Nc1cccc(SC)c1 + hydrogen atom, [H]", "bond_dissociation_enthalpy_kj_per_mol": 385}
{"bond": "C-C", "radicals_formed": "CO[C]=O + [CH2]C(=O)Nc1cccc(SC)c1", "bond_dissociation_enthalpy_kj_per_mol": 380}
{"bond": "C-O", "radicals_formed": "methyl radical, [CH3] + CSc1cccc(NC(=O)CC([O])=O)c1", "bond_dissociation_enthalpy_kj_per_mol": 379}
{"bond": "C-N", "radicals_formed": "COC(=O)C[C]=O + CSc1cccc([NH])c1", "bond_dissociation_enthalpy_kj_per_mol": 366}
{"bond": "C-S", "radicals_formed": "COC(=O)CC(=O)Nc1c[c]ccc1 + C[S]", "bond_dissociation_enthalpy_kj_per_mol": 364}
{"bond": "C-C", "radicals_formed": "[CH2]C(=O)OC + CSc1cccc(N[C]=O)c1", "bond_dissociation_enthalpy_kj_per_mol": 355}
{"bond": "C-S", "radicals_formed": "COC(=O)CC(=O)Nc1cccc([S])c1 + methyl radical, [CH3]", "bond_dissociation_enthalpy_kj_per_mol": 285}